Geometry, computed (isolated molecules, Å, at the energy minimum):

51
C17H29NO3S
H 1.655 3.567 -0.263
O -0.789 -0.843 2.296
C -1.038 -5.501 0.476
C -2.884 -3.306 -0.066
O -2.269 -5.675 -0.162
H 1.040 1.538 -2.445
H 3.210 3.509 -2.455
H -1.643 -2.870 1.655
H -1.627 2.941 2.857
C 3.312 2.956 -1.521
C -3.232 -4.742 0.298
C -0.309 1.779 1.638
C -0.806 -0.593 1.097
H -2.224 0.566 2.700
C 2.244 1.498 0.113
C -0.254 0.723 0.526
H 4.391 1.221 0.380
C 3.618 0.925 -0.331
H 1.582 -0.341 0.916
C -1.704 2.289 1.981
C 1.215 0.369 0.170
H -2.092 1.241 -0.467
H 3.389 1.027 -2.483
C -1.579 -2.853 0.568
H 0.285 2.645 1.346
O -2.660 1.268 2.204
S -0.209 -3.945 0.045
H -4.173 -5.031 -0.162
H -2.811 -3.216 -1.151
H -1.194 -1.295 -0.786
H 2.348 1.895 1.123
H -3.684 -2.649 0.283
H 1.216 -0.172 -0.783
H 3.612 -0.164 -0.366
C -0.567 2.479 -1.351
C -1.032 1.171 -0.719
H -1.163 -5.536 1.563
N -1.245 -1.508 0.194
H 3.950 3.542 -0.856
H -0.941 0.408 -1.500
H -3.336 -4.834 1.386
H 0.157 1.357 2.529
H -0.378 -6.303 0.158
C 0.862 2.467 -1.893
C 3.909 1.564 -1.687
H 4.969 1.573 -1.935
H -1.249 2.696 -2.175
H 0.950 3.274 -2.624
H -2.101 2.893 1.165
C 1.955 2.693 -0.846
H -0.674 3.306 -0.644

Structure: O=C(N[C@H]1CCOCS1)[C@]1(CCO)CCC[C@@H]2CCC[C@@H]2C1

18
C3H10N2O2S
H 1.964 -1.151 2.446
H 1.086 -2.674 0.829
O 2.349 -0.208 -0.040
N 0.968 -1.322 2.419
H 0.504 -0.455 2.656
S 0.984 -0.606 -0.208
H -1.693 -0.074 -0.545
C -1.220 0.904 -0.473
H 0.676 1.529 0.208
H -1.824 1.506 0.205
H -0.497 -1.917 1.048
N 0.084 0.711 0.168
C 0.578 -1.752 1.109
H -2.132 1.693 -2.256
H -0.657 2.530 -1.775
H -0.558 0.927 -2.520
O 0.523 -1.193 -1.430
C -1.135 1.552 -1.842

Structure: CCNS(=O)(=O)CN

21
C10H8N2O
H -3.694 -2.642 -1.395
O -0.959 -0.196 2.200
H -0.457 -0.016 -1.953
H 0.454 1.962 2.276
C -1.146 -0.625 -1.396
N -2.112 -1.348 -2.020
H 1.438 -0.871 -0.769
H -2.245 -1.388 -3.012
H 4.102 2.145 0.016
C 2.334 2.220 1.241
C 0.760 0.489 0.753
H -2.781 -2.032 1.098
C -2.404 -1.692 0.150
H 2.650 3.096 1.790
C 1.661 0.023 -0.203
C 1.123 1.605 1.506
C -1.292 -0.817 -0.034
C -2.882 -2.008 -1.090
C 3.150 1.686 0.248
N 2.839 0.599 -0.460
C -0.538 -0.191 1.054

Structure: O=C(c1cccnc1)c1cc[nH]c1

25
C9H15N
H -1.447 0.105 2.150
H 2.019 0.090 1.490
C -2.043 -0.446 0.168
H -2.642 -1.178 2.095
H 0.913 1.477 1.560
H -3.408 0.971 -0.578
H -3.132 0.489 1.767
C 1.545 0.880 0.906
C -2.653 0.230 -0.806
N -0.438 -1.535 -1.467
C -0.999 -1.465 -0.114
C 0.916 0.300 -0.383
C 2.579 1.607 0.017
C 2.250 0.598 -1.106
H 1.158 -1.831 -0.002
C 0.428 -1.108 -0.355
H 3.605 1.660 0.371
H -0.248 -2.499 -1.710
H 2.240 2.608 -0.243
C -2.339 -0.241 1.624
H 2.203 0.960 -2.130
H 2.912 -0.268 -1.063
H -2.395 0.050 -1.839
H -1.153 -2.409 0.401
H 0.128 0.956 -0.754

Structure: C=C(C)[C@H]1N[C@H]1C1CCC1